# Bond strengths of CC1CC(=O)N(CN)C1, computed (gas phase, 298.15 K, ±2 kJ/mol)

| bond | radicals formed | bond dissociation enthalpy (kJ/mol) |
| --- | --- | --- |
| C-C | methyl radical, [CH3] + NCN1C[CH]CC1=O | 369.1 |
| C-N | CC1C[N]C(=O)C1 + [CH2]N | 378.8 |
| C-N | [CH2]N1CC(C)CC1=O + amino radical, [NH2] | 339.8 |
| C-H | [CH2]C1CC(=O)N(CN)C1 + hydrogen atom, [H] | 425.6 |
| C-H | C[C]1CC(=O)N(CN)C1 + hydrogen atom, [H] | 403.1 |
| C-H | CC1[CH]C(=O)N(CN)C1 + hydrogen atom, [H] | 399.1 |
| C-H | CC1CC(=O)N([CH]N)C1 + hydrogen atom, [H] | 377.3 |
| N-H | CC1CC(=O)N(C[NH])C1 + hydrogen atom, [H] | 423.6 |
| C-H | CC1[CH]N(CN)C(=O)C1 + hydrogen atom, [H] | 386.5 |